**Calculated geometry and vibrations of C1CC[C@@H]2NCS[C@H]2OC1, C7H13NOS (gas phase, Å, at the energy minimum)**

Frequencies (harmonic, cm-1): 89, 111, 213, 237, 284, 318, 342, 370, 454, 480, 506, 523, 575, 698, 770, 815, 834, 851, 912, 923, 955, 982, 998, 1015, 1076, 1087, 1116, 1138, 1152, 1161, 1196, 1222, 1250, 1267, 1287, 1293, 1322, 1347, 1355, 1376, 1385, 1395, 1407, 1420, 1480, 1489, 1492, 1499, 1502, 1512, 2981, 3013, 3024, 3032, 3035, 3041, 3074, 3079, 3080, 3092, 3106, 3151, 3496
Zero-point energy: 5.498 eV
Entropy at 298.15 K (vibrations below 60 cm^-1 counted as 60): 387.6 J/(mol K)
Rotational constants (GHz): 2.000, 0.953, 0.711

23
C7H13NOS
C -0.8489 -0.2253 0.2911
H 1.1328 0.0060 1.2506
H 0.2782 0.2579 -2.3495
H -2.1747 -2.1630 2.5792
C -1.6374 -1.9148 1.6693
H -1.7330 1.4665 -0.6419
H 1.6857 1.2977 -2.4288
H 2.4722 -0.8588 -1.8395
H -1.8165 0.0546 2.0466
H -0.9662 1.8267 0.8886
C -0.8488 1.2588 -0.0388
C 1.9260 -0.3040 -1.0792
S 0.1729 -2.0528 1.9834
C 1.0405 0.7478 -1.7396
O 1.2460 -1.2975 -0.3289
N -1.8917 -0.5621 1.2447
C 0.4113 1.7462 -0.7648
H 2.6568 0.2015 -0.4341
H 1.1730 2.0274 -0.0335
H -1.9164 -2.6056 0.8767
H 0.1608 2.6618 -1.3010
H -1.0507 -0.8023 -0.6155
C 0.5281 -0.7667 0.7647